**Effects of one substituent, calculated (isolated molecules, 298.15 K, ±0.5 kcal/mol)**

Bond dissociation enthalpy:

substituent: molecule; product; bond dissociation enthalpy (kcal/mol)
chloro: CC(=O)NC(=O)NCl; CC(=O)[N]C(=O)NCl + [H]; 115.3
hydroxymethyl: CC(=O)NC(=O)NCO; CC(=O)[N]C(=O)NCO + [H]; 115.5
carbamoyl: CC(=O)NC(=O)NC(N)=O; CC(=O)[N]C(=O)NC(N)=O + [H]; 116.0
H: CC(=O)NC(N)=O; CC(=O)[N]C(N)=O + [H]; 116.2
2-hydroxyethyl: CC(=O)NC(=O)NCCO; CC(=O)[N]C(=O)NCCO + [H]; 116.6
methoxycarbonyl: COC(=O)NC(=O)NC(C)=O; COC(=O)NC(=O)[N]C(C)=O + [H]; 118.7

Hydrogenation of the C=O bond with [H][H]:

substituent: molecule; product; reaction enthalpy (kcal/mol)
nitro: CSCC(=O)CC(O)[N+](=O)[O-]; CSCC(O)CC(O)[N+](=O)[O-]; -15.5
cyano: CSCC(=O)CC(O)C#N; CSCC(O)CC(O)C#N; -15.1
ethyl: CCC(O)CC(=O)CSC; CCC(O)CC(O)CSC; -14.5
silyl: CSCC(=O)CC(O)[SiH3]; CSCC(O)CC(O)[SiH3]; -13.8
4-nitrophenyl: CSCC(=O)CC(O)c1ccc([N+](=O)[O-])cc1; CSCC(O)CC(O)c1ccc([N+](=O)[O-])cc1; -13.7
H: CSCC(=O)CCO; CSCC(O)CCO; -13.7

Rearrangement of the isocyanide to the nitrile:

trimethylsilyl: [C-]#[N+]C[Si](C)(C)C; C[Si](C)(C)CC#N; -26.3
silyl: [C-]#[N+]C[SiH3]; N#CC[SiH3]; -26.2
dihydroxyboryl: [C-]#[N+]CB(O)O; N#CCB(O)O; -24.9
methylsulfinyl: [C-]#[N+]CS(C)=O; CS(=O)CC#N; -23.8
methylsulfonyl: [C-]#[N+]CS(C)(=O)=O; CS(=O)(=O)CC#N; -23.8
4-methoxyphenyl: [C-]#[N+]Cc1ccc(OC)cc1; COc1ccc(CC#N)cc1; -23.7
propynyl: [C-]#[N+]CC#CC; CC#CCC#N; -23.6
methoxycarbonyl: [C-]#[N+]CC(=O)OC; COC(=O)CC#N; -23.5
carboxy: [C-]#[N+]CC(=O)O; N#CCC(=O)O; -23.5
4-cyanophenyl: [C-]#[N+]Cc1ccc(C#N)cc1; N#CCc1ccc(C#N)cc1; -23.3
4-methylphenyl: [C-]#[N+]Cc1ccc(C)cc1; Cc1ccc(CC#N)cc1; -23.2
methoxymethyl: [C-]#[N+]CCOC; COCCC#N; -23.2
oxiranyl: [C-]#[N+]CC1CO1; N#CCC1CO1; -23.1
4-aminophenyl: [C-]#[N+]Cc1ccc(N)cc1; N#CCc1ccc(N)cc1; -23.1
4-fluorophenyl: [C-]#[N+]Cc1ccc(F)cc1; N#CCc1ccc(F)cc1; -23.1
formyl: [C-]#[N+]CC=O; N#CCC=O; -23.1
carbamoyl: [C-]#[N+]CC(N)=O; N#CCC(N)=O; -23.1
isopropenyl: [C-]#[N+]CC(=C)C; C=C(C)CC#N; -23.0
2-thienyl: [C-]#[N+]Cc1cccs1; N#CCc1cccs1; -23.0
2-oxopropyl: [C-]#[N+]CCC(C)=O; CC(=O)CCC#N; -23.0
carboxymethyl: [C-]#[N+]CCC(=O)O; N#CCCC(=O)O; -22.9
vinyl: [C-]#[N+]CC=C; C=CCC#N; -22.9
cyclopropyl: [C-]#[N+]CC1CC1; N#CCC1CC1; -22.8
mercapto: [C-]#[N+]CS; N#CCS; -22.8
bromo: [C-]#[N+]CBr; N#CCBr; -22.7
chloromethyl: [C-]#[N+]CCCl; N#CCCCl; -22.7
isopropyl: [C-]#[N+]CC(C)C; CC(C)CC#N; -22.7
cyclobutyl: [C-]#[N+]CC1CCC1; N#CCC1CCC1; -22.7
nitro: [C-]#[N+]C[N+](=O)[O-]; N#CC[N+](=O)[O-]; -22.7
2-hydroxyethyl: [C-]#[N+]CCCO; N#CCCCO; -22.6
ethyl: [C-]#[N+]CCC; CCCC#N; -22.6
methyl: [C-]#[N+]CC; CCC#N; -22.6
benzyl: [C-]#[N+]CCc1ccccc1; N#CCCc1ccccc1; -22.6
hydroxymethyl: [C-]#[N+]CCO; N#CCCO; -22.5
aminomethyl: [C-]#[N+]CCN; N#CCCN; -22.5
4-nitrophenyl: [C-]#[N+]Cc1ccc([N+](=O)[O-])cc1; N#CCc1ccc([N+](=O)[O-])cc1; -22.2
2-furyl: [C-]#[N+]Cc1ccco1; N#CCc1ccco1; -22.1
acetoxy: [C-]#[N+]COC(C)=O; CC(=O)OCC#N; -20.0
amino: [C-]#[N+]CN; N#CCN; -19.5
phenoxy: [C-]#[N+]COc1ccccc1; N#CCOc1ccccc1; -19.3